# Bonds broken and formed (calculated, gas phase, 298.15 K, bond dissociation enthalpies in kcal/mol, machine-learned potential, ±0.5 kcal/mol)

[N-]=[N+]=NCCC1CC1 + O (water) → [N-]=[N+]=NCC(O)C1CC1 + [H][H] (hydrogen)
Broken: C-H in [N-]=[N+]=NCCC1CC1 96.9, O-H in O (water) 118.6
Formed: C-O in [N-]=[N+]=NCC(O)C1CC1 93.8, H-H in [H][H] (hydrogen) 104.1
ΔH = 215.5 - 197.9 = 17.6 kcal/mol